Tautomers (computed, isolated molecules, 298.15 K, ±0.02 eV)

tautomer A,tautomer B,ΔH (A to B) (eV),ΔG (A to B) (eV),B at equilibrium (%)
C=Cc1cccc(C(=O)NC)c1,C=Cc1cccc(C(O)=NC)c1,0.588,0.611,<1
O=C(O)c1nc(Cl)c[nH]1,OC(O)=C1N=CC(Cl)=N1,0.856,0.863,<1
O=C(O)c1nc(Cl)c[nH]1,O=C(O)c1ncc(Cl)[nH]1,0.071,0.069,6
O=C(O)c1nc(Cl)c[nH]1,O=C(O)C1N=CC(Cl)=N1,0.953,0.931,<1
C#CC(N)C(=O)NCSC,C#CC(N)C(O)=NCSC,0.640,0.635,<1
C#CC(N)C(=O)NCSC,C#CC(N)=C(O)NCSC,0.544,0.554,<1
C#CC(N)C(=O)NCSC,C#CC(=N)C(O)NCSC,0.953,0.946,<1